Reaction enthalpies from bond strengths (calculated, gas phase, 298.15 K, bond dissociation enthalpies in kcal/mol, machine-learned potential, ±0.5 kcal/mol)

COC1CCC(=O)C(O)C1 + N -> NO + COC1CCC(=O)CC1; broken O-C in COC1CCC(=O)C(O)C1 90.1, N-H in N 107.2; formed O-N in NO 63.6, C-H in COC1CCC(=O)CC1 91.8; ΔH 197.3 - 155.4 = 41.9 kcal/mol